# Reaction enthalpies from bond strengths (calculated, gas phase, 298.15 K, bond dissociation enthalpies in kcal/mol, ±0.5 kcal/mol)

CC#CCSCCCl + N (ammonia) -> CC#CCN + SCCCl
Broken: C-S in CC#CCSCCCl 61.8, N-H in N (ammonia) 107.2
Formed: C-N in CC#CCN 73.4, S-H in SCCCl 87.2
ΔH = 169.0 - 160.6 = 8.4 kcal/mol